Computed geometry (gas phase, Å, at the energy minimum)

19
C7H11Cl
H 2.1762 -2.1657 1.5009
H -0.5789 -1.6419 -1.9999
H 0.5003 3.1482 -0.6233
Cl -1.3846 2.8776 -1.9764
C 1.6478 -1.3570 0.9985
H -0.3128 -2.1130 1.4585
H 0.3127 -2.6595 -0.0888
H 1.6016 -0.5077 1.6797
C 0.2484 -1.7973 0.5749
H 2.2317 -1.0565 0.1288
H -1.4144 0.0077 -1.8976
C -0.8466 -0.7738 -1.4122
C -0.5078 -0.6962 -0.1192
C -0.7442 1.7562 0.4155
H -1.0900 2.4938 1.1284
H 0.4394 1.5276 -1.3572
H -1.2756 0.2136 1.6988
C -0.8766 0.4578 0.7188
C -0.1266 2.2862 -0.8281

Structure: C=C(/C=C\CCl)CC

27
C9H15NO2
H -2.7218 1.4323 0.2619
O 3.2833 1.1438 -0.3275
C -1.1238 0.0521 1.9710
C 1.6722 -0.9111 -1.2916
H -0.3108 -0.6453 2.1566
C -1.0998 -0.7141 -0.8120
H -1.3293 0.5894 2.8949
H -2.1701 -0.5467 -0.7825
N -0.7414 1.0183 0.9461
H 2.7288 -1.1460 -1.1909
H -1.5132 2.7029 -0.0216
C -1.8414 1.9362 0.6777
O 1.7303 2.0256 0.9898
H 0.7863 1.8037 1.2040
C 2.1845 1.0839 0.1575
H 1.1167 -2.8923 -0.6325
C -0.2239 0.3975 -0.2955
H 1.0226 -2.6694 -2.3604
C -0.6328 -1.8704 -1.2867
H -2.0144 -0.5220 1.6953
H -1.3365 -2.6267 -1.6133
C 0.8305 -2.1741 -1.4075
H 1.2594 -0.7056 0.7940
H -0.2108 1.2076 -1.0327
H -2.1358 2.4192 1.6076
H 1.5676 -0.3140 -2.2004
C 1.2237 -0.0751 -0.1014

Structure: CN(C)[C@@H]1C=CCC[C@H]1C(=O)O

25
C9H14OS
H -1.5655 2.8575 2.4793
H -1.7404 1.2957 4.3986
C 2.5662 0.2270 -2.7698
C -0.4108 -3.0645 -1.1075
C -0.3274 1.0740 0.1583
H 0.3182 -1.1430 -2.7174
H -0.6240 -3.2750 -2.1476
H -0.0934 1.9125 2.6087
C 0.1308 -1.9084 -0.7292
C -1.8562 0.9277 3.3805
H 3.4789 0.7530 -2.5082
O 2.4627 -0.3311 -0.4506
C 0.4863 -0.8249 -1.6874
H -2.9226 0.8593 3.1661
H 2.8061 -0.6081 -3.4304
S -0.5970 0.6506 -1.5245
H -1.4408 -0.0779 3.3309
H -2.3580 1.2710 0.6129
C 1.9107 -0.3146 -1.5292
C -1.3396 1.3764 0.9741
C -1.1583 1.8482 2.3824
H 0.7040 1.1445 0.4853
H 1.8848 0.8880 -3.3027
H -0.6584 -3.8284 -0.3853
H 0.3440 -1.7097 0.3126

Structure: C=C[C@@H](S/C=C/CC)C(C)=O

25
C9H14OS
H 1.1601 -0.7533 -3.5472
C -1.0355 -0.5815 1.9017
S -0.6497 0.8378 -0.3933
H 2.2319 3.3184 -1.8985
H -0.6583 -0.9364 2.8553
H -2.1548 -3.0116 1.1712
C 1.8070 3.1680 -0.9047
H 1.8286 -1.0894 -0.5676
H -3.8132 -2.6024 1.6131
H 0.6866 1.2131 -2.2690
C -0.1829 0.1028 1.1327
H -3.1176 -0.2965 2.2045
C -2.7665 -2.3827 1.8168
C 1.5122 -1.2295 -2.6412
O 2.6676 1.2747 0.2675
H -2.6729 -0.6398 0.5450
C -2.4591 -0.9070 1.5810
H 2.3659 3.7526 -0.1810
C 1.8967 1.7066 -0.5616
C 0.9433 0.7794 -1.3014
H 0.7673 3.4898 -0.9339
H -2.5588 -2.6624 2.8497
H 1.8999 -2.2339 -2.7261
H 0.8346 0.2890 1.4526
C 1.4678 -0.6058 -1.4655

Structure: C=C[C@@H](S/C=C\CC)C(C)=O

14
C4H8ClF
H -0.4287 0.8745 1.9850
C -0.0546 -0.0093 1.4714
C -0.0638 -1.2396 -0.7032
H -0.1742 2.1808 -0.2260
H -0.4857 -0.8873 1.9533
H -1.5050 0.1155 -0.0987
C -0.4160 0.0570 -0.0056
Cl 1.6899 -1.5478 -0.7411
H 1.0261 -0.0459 1.6005
H -0.0500 1.2952 -1.7482
H 1.2832 1.2564 -0.5905
F -0.5131 -1.2152 -1.9944
H -0.5068 -2.1031 -0.2131
C 0.1988 1.2688 -0.6895

Structure: CC(C)[C@@H](F)Cl